Tautomeric equilibria, calculated (gas phase, 298.15 K, ±0.3 kcal/mol):

tautomer A	tautomer B	ΔH (A to B) (kcal/mol)	ΔG (A to B) (kcal/mol)	B at equilibrium (%)
O=C1CC(Br)=NN1	Oc1cc(Br)[nH]n1	-0.1	0.3	37
O=c1cc(Br)[nH][nH]1	Oc1cc(Br)[nH]n1	-6.4	-6.7	>99
OC1=NN=C(Br)C1	Oc1cc(Br)[nH]n1	-13.4	-13.4	>99
Oc1cc(Br)n[nH]1	Oc1cc(Br)[nH]n1	-2.7	-2.5	99
O=c1cc(S)[nH][nH]1	Oc1cc(S)[nH]n1	-6.2	-6.5	>99
OC1=NN=C(S)C1	Oc1cc(S)[nH]n1	-12.8	-13.0	>99
O=C1CC(=S)NN1	Oc1cc(S)[nH]n1	-4.3	-4.6	>99
Oc1cc(=S)[nH][nH]1	Oc1cc(S)[nH]n1	-12.1	-12.8	>99
O=c1cc[nH][nH]1	Oc1cc[nH]n1	-7.4	-7.6	>99
OC1=NN=CC1	Oc1cc[nH]n1	-15.7	-15.7	>99
O=C1CC=NN1	Oc1cc[nH]n1	-1.8	-1.4	91
Oc1ccn[nH]1	Oc1cc[nH]n1	-4.0	-3.7	>99
SC1=NN=CC1	Sc1ccn[nH]1	-17.8	-17.8	>99
S=C1CC=NN1	Sc1ccn[nH]1	-8.4	-8.6	>99
Sc1cc[nH]n1	Sc1ccn[nH]1	0.0	0.2	43
S=c1cc[nH][nH]1	Sc1ccn[nH]1	-12.4	-12.9	>99
[SiH3]c1cc[nH]n1	[SiH3]c1ccn[nH]1	-1.0	-1.0	84
c1cc(C2CC2)[nH]n1	c1cc(C2CC2)n[nH]1	-1.0	-0.9	82
c1cc(C2CO2)n[nH]1	c1cc(C2CO2)[nH]n1	0.3	0.4	33
C=CC1=CC=CC(=O)C1	C=Cc1cccc(O)c1	-14.8	-14.5	>99
CC=C1CC=CC(=O)C1	CCc1cccc(O)c1	-21.3	-20.9	>99
CC=C1C=CCC(=O)C1	CCc1cccc(O)c1	-20.2	-19.4	>99
CC=C1C=C(O)C=CC1	CCc1cccc(O)c1	-28.3	-27.3	>99
CC=C1C=CC=C(O)C1	CCc1cccc(O)c1	-26.7	-25.8	>99
C=C1C=CCC(=O)C1	Cc1cccc(O)c1	-21.9	-22.2	>99
C=C1C=C(O)C=CC1	Cc1cccc(O)c1	-29.9	-30.3	>99
CC1=CC(=O)C=CC1	Cc1cccc(O)c1	-14.7	-14.9	>99
CC1=CC(=O)CC=C1	Cc1cccc(O)c1	-16.2	-15.9	>99
CC1=CC(=S)CC=C1	Cc1cccc(S)c1	-23.1	-23.6	>99
CC1=CC(=S)C=CC1	Cc1cccc(S)c1	-19.8	-20.7	>99
C=C1CC=CC(=S)C1	Cc1cccc(S)c1	-29.9	-31.2	>99
CC1=CC=CC(=S)C1	Cc1cccc(S)c1	-23.1	-23.7	>99
FC1=CC(=S)CC=C1	Fc1cccc(S)c1	-23.5	-23.5	>99